**Bond strengths, calculated (isolated molecules, 298.15 K, ±0.03 eV)**

NC(=O)c1ccc2cccc(N)c2c1:

bond: radicals formed; bond dissociation enthalpy (eV)
N-H: [NH]c1cccc2ccc(C(N)=O)cc12 + hydrogen atom ([H]); 3.757
C-N: amino radical ([NH2]) + Nc1cccc2ccc([C]=O)cc12; 4.235
C-C: N[C]=O + Nc1cccc2cc[c]cc12; 4.397
C-N: NC(=O)c1ccc2ccc[c]c2c1 + amino radical ([NH2]); 4.531
N-H: [NH]C(=O)c1ccc2cccc(N)c2c1 + hydrogen atom ([H]); 4.774
C-H: NC(=O)c1[c]c2c(N)cccc2cc1 + hydrogen atom ([H]); 4.776
C-H: NC(=O)c1[c]cc2cccc(N)c2c1 + hydrogen atom ([H]); 4.809
C-H: NC(=O)c1ccc2c[c]cc(N)c2c1 + hydrogen atom ([H]); 4.880
C-H: NC(=O)c1c[c]c2cccc(N)c2c1 + hydrogen atom ([H]); 4.905
C-H: NC(=O)c1ccc2cc[c]c(N)c2c1 + hydrogen atom ([H]); 4.923
C-H: NC(=O)c1ccc2[c]ccc(N)c2c1 + hydrogen atom ([H]); 4.949

NC(=O)c1ccc2cccc(O)c2c1:

O-H: NC(=O)c1ccc2cccc([O])c2c1 + hydrogen atom ([H]); 3.542
C-N: amino radical ([NH2]) + O=[C]c1ccc2cccc(O)c2c1; 4.247
C-C: N[C]=O + Oc1cccc2cc[c]cc12; 4.394
N-H: [NH]C(=O)c1ccc2cccc(O)c2c1 + hydrogen atom ([H]); 4.791
C-H: NC(=O)c1[c]c2c(O)cccc2cc1 + hydrogen atom ([H]); 4.830
C-H: NC(=O)c1[c]cc2cccc(O)c2c1 + hydrogen atom ([H]); 4.844
C-O: NC(=O)c1ccc2ccc[c]c2c1 + hydroxyl radical ([OH]); 4.873
C-H: NC(=O)c1ccc2c[c]cc(O)c2c1 + hydrogen atom ([H]); 4.893
C-H: NC(=O)c1c[c]c2cccc(O)c2c1 + hydrogen atom ([H]); 4.913
C-H: NC(=O)c1ccc2cc[c]c(O)c2c1 + hydrogen atom ([H]); 4.932
C-H: NC(=O)c1ccc2[c]ccc(O)c2c1 + hydrogen atom ([H]); 4.951

NC(=O)c1ccc2cccc(S)c2c1:

S-H: NC(=O)c1ccc2cccc([S])c2c1 + hydrogen atom ([H]); 3.395
C-S: NC(=O)c1ccc2ccc[c]c2c1 + sulfanyl radical ([SH]); 3.814
C-N: amino radical ([NH2]) + O=[C]c1ccc2cccc(S)c2c1; 4.247
C-C: N[C]=O + Sc1cccc2cc[c]cc12; 4.378
C-H: NC(=O)c1[c]c2c(S)cccc2cc1 + hydrogen atom ([H]); 4.779
N-H: [NH]C(=O)c1ccc2cccc(S)c2c1 + hydrogen atom ([H]); 4.792
C-H: NC(=O)c1[c]cc2cccc(S)c2c1 + hydrogen atom ([H]); 4.843
C-H: NC(=O)c1ccc2c[c]cc(S)c2c1 + hydrogen atom ([H]); 4.898
C-H: NC(=O)c1c[c]c2cccc(S)c2c1 + hydrogen atom ([H]); 4.909
C-H: NC(=O)c1ccc2[c]ccc(S)c2c1 + hydrogen atom ([H]); 4.923
C-H: NC(=O)c1ccc2cc[c]c(S)c2c1 + hydrogen atom ([H]); 4.924

NC(=O)c1cccc2ccc(C(=O)O)cc12:

C-N: amino radical ([NH2]) + O=[C]c1cccc2ccc(C(=O)O)cc12; 4.206
C-C: N[C]=O + O=C(O)c1ccc2ccc[c]c2c1; 4.291
C-C: NC(=O)c1cccc2cc[c]cc12 + O=[C]O; 4.630
C-O: NC(=O)c1cccc2ccc([C]=O)cc12 + hydroxyl radical ([OH]); 4.740
O-H: NC(=O)c1cccc2ccc(C([O])=O)cc12 + hydrogen atom ([H]); 4.751
N-H: [NH]C(=O)c1cccc2ccc(C(=O)O)cc12 + hydrogen atom ([H]); 4.807
C-H: NC(=O)c1cccc2ccc(C(=O)O)[c]c12 + hydrogen atom ([H]); 4.830
C-H: NC(=O)c1[c]ccc2ccc(C(=O)O)cc12 + hydrogen atom ([H]); 4.842
C-H: NC(=O)c1c[c]cc2ccc(C(=O)O)cc12 + hydrogen atom ([H]); 4.901
C-H: NC(=O)c1cc[c]c2ccc(C(=O)O)cc12 + hydrogen atom ([H]); 4.914
C-H: NC(=O)c1cccc2[c]cc(C(=O)O)cc12 + hydrogen atom ([H]); 4.917
C-H: NC(=O)c1cccc2c[c]c(C(=O)O)cc12 + hydrogen atom ([H]); 4.969